Electron affinities of radicals, computed (isolated molecules, 298.15 K, machine-learned potential, ±2 kJ/mol)

radical: anion | electron affinity (kJ/mol)
- CC[C](S)C(=O)NCBr: CC[C-](S)C(=O)NCBr | 217
- CCC([S])C(=O)NCBr: CCC([S-])C(=O)NCBr | 284